Acidities (calculated, gas phase, 298.15 K, ±0.6 kcal/mol):

COC(=O)c1ccc2c(SC)c[nH]c2c1:

{"ion_formed": "COC(=O)c1ccc2c(SC)c[n-]c2c1", "atom": "N", "deprotonation_enthalpy_kcal_per_mol": 336.1}

COc1c[nH]c2cc(Br)ccc12:

{"ion_formed": "COc1c[n-]c2cc(Br)ccc12", "atom": "N", "deprotonation_enthalpy_kcal_per_mol": 343.7}

COc1c[nH]c2cc(C(N)=O)ccc12:

{"ion_formed": "COc1c[n-]c2cc(C(N)=O)ccc12", "atom": "N", "deprotonation_enthalpy_kcal_per_mol": 342.7}
{"ion_formed": "COc1c[nH]c2cc(C([NH-])=O)ccc12", "atom": "N", "deprotonation_enthalpy_kcal_per_mol": 356.3}

COc1c[nH]c2cc(Cc3ccccc3)ccc12:

{"ion_formed": "COc1c[n-]c2cc(Cc3ccccc3)ccc12", "atom": "N", "deprotonation_enthalpy_kcal_per_mol": 348.1}